## Isomers, computed (gas phase, 298.15 K)

### C6H11FO2 (±0.19 kcal/mol)

| isomer | ΔH relative to the lowest isomer listed (kcal/mol) |
| --- | --- |
| COCC[C@H](F)[C@@H]1CO1 | 0.0 |
| COCC[C@H](F)[C@H]1CO1 | 0.1 |

### C10H10FNO2 (±0.6 kcal/mol)

| isomer | ΔH relative to the lowest isomer listed (kcal/mol) |
| --- | --- |
| CC(=O)c1cccc(NC(=O)CF)c1 | 0.0 |
| CC(=O)N[C@H]1Cc2c(F)cccc2O1 | 2.2 |
| O=C(CCF)/N=C/Oc1ccccc1 | 23.3 |
| N#C[C@](O)(CCF)Oc1ccccc1 | 27.6 |
| COc1ccc([C@](O)(C#N)CF)cc1 | 32.9 |
| O/N=C(\C[C@H]1CO1)c1ccc(F)cc1 | 72.7 |

### C7H8ClNO4 (±0.6 kcal/mol)

| isomer | ΔH relative to the lowest isomer listed (kcal/mol) |
| --- | --- |
| O=C(O)C[C@H]1C(=O)NC(=O)[C@@H]1CCl | 0.0 |
| CC(=O)O[C@H]1C(=O)NC(=O)[C@@H]1CCl | 11.9 |
| COC(=O)[C@H]1C(=O)NC(=O)[C@@H]1CCl | 14.6 |

### C10H9F3N4O6 (±0.3 kcal/mol)

| isomer | ΔH relative to the lowest isomer listed (kcal/mol) |
| --- | --- |
| COC(=O)c1c(C(=O)OCC(F)(F)F)nnn1/C=N/OC(C)=O | 0.0 |
| COC(=O)c1c(C(=O)OCC(F)(F)F)nnn1/C=N\OC(C)=O | 1.4 |

### C8H16BN5O4 (±0.8 kcal/mol)

| isomer | ΔH relative to the lowest isomer listed (kcal/mol) |
| --- | --- |
| OB(O)CCO[C@@H]1CN[C@H](Oc2nnc[nH]2)NC1 | 0.0 |
| C[C@]1(NO)CN(CCOB(O)O)Cc2[nH]nnc21 | 10.1 |

### C6H8N2O2 (±0.5 kcal/mol)

| isomer | ΔH relative to the lowest isomer listed (kcal/mol) |
| --- | --- |
| CC(=O)NCC(=O)CC#N | 0.0 |
| COC(=O)C(=N)CCC#N | 11.5 |
| N#C[C@](N)(CC=O)[C@H]1CO1 | 45.5 |
| NC/C(=N/O)c1ccco1 | 53.5 |
| CC#CC/C(=N\O)C(N)=O | 60.7 |
| C#CC/C(=N/O)NC(C)=O | 64.1 |